## Computed reaction energies (gas phase, 298.15 K, machine-learned potential, ±0.03 eV)

| reaction | type | ΔH (eV) | Gibbs energy of reaction (eV) |
| --- | --- | --- | --- |
| N#CC(O)(c1nnon1)C(F)(F)F + methane (C) = Cc1nnon1 + N#CC(O)C(F)(F)F | exchange of groups with methane | -0.346 | -0.464 |
| N#CC(c1ncco1)C1CCCCN1 + methane (C) = hydrogen cyanide (C#N) + CC(c1ncco1)C1CCCCN1 | exchange of groups with methane | 0.304 | 0.287 |
| N#CC1(B(O)O)CCCCC1C(F)F + chlorine (ClCl) = N#CC1(B(O)O)CCCCC1C(F)(F)Cl + hydrogen chloride (Cl) | chlorination of a saturated carbon | -1.301 | -1.259 |
| N#CC1(B(O)O)CO1 + chlorine (ClCl) = N#CC1(B(O)O)OC1Cl + hydrogen chloride (Cl) | chlorination of a saturated carbon | -1.353 | -1.326 |
| N#CC1(Br)CCCCS1 + hydrogen peroxide (OO) = N#CC1(Br)CCCCS1=O + water (O) | oxidation of the sulfur atom with hydrogen peroxide | -2.246 | -2.184 |
| N#CC1(C(F)F)CCNc2ccncc21 + chlorine (ClCl) = N#CC1(C(F)F)CCNc2cc(Cl)ncc21 + hydrogen chloride (Cl) | chlorination of the aromatic ring | -1.332 | -1.310 |
| N#CC1(C(N)CCO)CC(NO)C1 + hydrogen ([H][H]) = CC(C#N)(CCNO)C(N)CCO | opening of the four-membered ring with hydrogen | -1.166 | -0.854 |
| N#CC1(CCCO)CC(B(O)O)C(F)(NO)C1 = C=CCC1(C#N)CC(B(O)O)C(F)(NO)C1 + water (O) | loss of water | 0.485 | -0.030 |
| N#CC1(CN)CCNCCC1C(=O)Cc1ccsc1C=O + chlorine (ClCl) = N#CC1(CN)CCNCCC1C(=O)Cc1c(Cl)csc1C=O + hydrogen chloride (Cl) | chlorination of the aromatic ring | -1.222 | -1.194 |